## Computed bond dissociation enthalpies (isolated molecules, 298.15 K, machine-learned potential, ±2 kJ/mol)

### O=[N+]([O-])C=COP(=O)(O)O

bond: radicals formed, bond dissociation enthalpy (kJ/mol)
O-P: O=[N+]([O-])C=CO[P](=O)O + [OH] (hydroxyl radical), 517.5
C-H: O=[N+]([O-])[C]=COP(=O)(O)O + [H] (hydrogen atom), 498.6
O-H: [O]P(=O)(O)OC=C[N+](=O)[O-] + [H] (hydrogen atom), 493.1
C-H: O=[N+]([O-])C=[C]OP(=O)(O)O + [H] (hydrogen atom), 460.3
C-O: [CH]=C[N+](=O)[O-] + [O]P(=O)(O)O, 437.5
O-P: [O]C=C[N+](=O)[O-] + O=[P](O)O, 378.4
C-N: O=[N+][O-] + [CH]=COP(=O)(O)O, 300.0

### COC(=O)C1CCC(=O)C(Cl)C1

C-O: C[O] (methoxy radical) + O=[C]C1CCC(=O)C(Cl)C1, 422.0
C-H: [CH2]OC(=O)C1CCC(=O)C(Cl)C1 + [H] (hydrogen atom), 416.8
C-H: COC(=O)C1[CH]CC(=O)C(Cl)C1 + [H] (hydrogen atom), 416.1
C-H: COC(=O)C1[CH]C(Cl)C(=O)CC1 + [H] (hydrogen atom), 410.9
C-H: COC(=O)C1C[CH]C(=O)C(Cl)C1 + [H] (hydrogen atom), 390.5
C-C: CO[C]=O + O=C1CC[CH]CC1Cl, 388.3
C-H: COC(=O)[C]1CCC(=O)C(Cl)C1 + [H] (hydrogen atom), 385.7
C-O: [CH3] (methyl radical) + [O]C(=O)C1CCC(=O)C(Cl)C1, 370.8
C-H: COC(=O)C1CCC(=O)[C](Cl)C1 + [H] (hydrogen atom), 368.4
C-Cl: COC(=O)C1C[CH]C(=O)CC1 + [Cl] (chlorine atom), 314.2

### C=CC1CCCC(SC)N1

C-H: [CH]=CC1CCCC(SC)N1 + [H] (hydrogen atom), 466.4
C-H: C=[C]C1CCCC(SC)N1 + [H] (hydrogen atom), 457.6
C-H: C=CC1[CH]CCC(SC)N1 + [H] (hydrogen atom), 423.5
C-H: C=CC1CC[CH]C(SC)N1 + [H] (hydrogen atom), 416.9
C-H: C=CC1C[CH]CC(SC)N1 + [H] (hydrogen atom), 415.9
N-H: C=CC1CCCC(SC)[N]1 + [H] (hydrogen atom), 406.3
C-C: [CH]=C (vinyl radical) + CSC1CCC[CH]N1, 395.8
C-H: [CH2]SC1CCCC(C=C)N1 + [H] (hydrogen atom), 393.7
C-H: C=CC1CCC[C](SC)N1 + [H] (hydrogen atom), 371.0
C-H: C=C[C]1CCCC(SC)N1 + [H] (hydrogen atom), 328.7
C-S: C=CC1CCCC([S])N1 + [CH3] (methyl radical), 308.3
C-S: C=CC1CCC[CH]N1 + C[S], 282.7